# Conformers, calculated (gas phase, atoms numbered as in the SMILES, hydrogens last, ±0.1 kcal/mol)

## C[C@H](C#CN1CO[C@H]2COCCCN[C@@H]2C1)c1cnns1

conformer	shape	ΔE (kcal/mol)
1	C1-C2-C17-C18 -77°	0.00
2	C1-C2-C17-C18 -85°	0.04
3	C1-C2-C17-C18 -90°	1.41
4	C1-C2-C17-C18 -96°	1.49

## C[C@H](C#CN1CO[C@@H]2COCCCN[C@@H]2C1)c1cnns1

conformer	shape	ΔE (kcal/mol)
1	C1-C2-C17-C18 -77°	0.00
2	C1-C2-C17-C18 -83°	0.06
3	C1-C2-C17-C18 -76°	0.15
4	C1-C2-C17-C18 -78°	1.83

## C[C@H](C#CSc1ccnnn1)c1cccnc1CO

conformer	shape	ΔE (kcal/mol)
1	C4-S5-C6-C7 -3°; C1-C2-C12-C13 -116°; N16-C17-C18-O19 -35°; C17-C18-O19-H31 34°; hydrogen bond O19-H···N16 2.08 Å	0.00
2	C4-S5-C6-C7 -178°; C1-C2-C12-C13 90°; N16-C17-C18-O19 -6°; C17-C18-O19-H31 6°; hydrogen bond O19-H···N16 1.94 Å	0.60
3	C4-S5-C6-C7 178°; C1-C2-C12-C13 87°; N16-C17-C18-O19 -3°; C17-C18-O19-H31 3°; hydrogen bond O19-H···N16 1.95 Å	2.54
4	C4-S5-C6-C7 -179°; C1-C2-C12-C13 91°; N16-C17-C18-O19 108°; C17-C18-O19-H31 -60°	2.84
5	C4-S5-C6-C7 -179°; C1-C2-C12-C13 -116°; N16-C17-C18-O19 -21°; C17-C18-O19-H31 22°; hydrogen bond O19-H···N16 1.99 Å	4.27

## C[C@H](C#Cc1cc[nH]n1)[C@H](C)c1ccn[nH]1

conformer	shape	ΔE (kcal/mol)
1	C1-C2-C10-C11 -174°; C2-C10-C12-C13 -111°	0.00
2	C1-C2-C10-C11 -176°; C2-C10-C12-C13 -119°	0.94
3	C1-C2-C10-C11 -177°; C2-C10-C12-C13 -126°	1.26
4	C1-C2-C10-C11 -61°; C2-C10-C12-C13 94°	2.11
5	C1-C2-C10-C11 -177°; C2-C10-C12-C13 70°	2.45

## C[C@H](C#Cc1ccncn1)[C@H]1C[C@H]2CNCC[C@H]2N1

conformer	shape	ΔE (kcal/mol)
1	C1-C2-C11-C12 179°; C12 on C13 axial; N19 on C18 equatorial	0.00
2	C1-C2-C11-C12 65°; C12 on C13 axial; N19 on C18 equatorial	0.39
3	C1-C2-C11-C12 179°; C12 on C13 axial; N19 on C18 equatorial	0.61
4	C1-C2-C11-C12 66°; C12 on C13 axial; N19 on C18 equatorial	1.52
5	C1-C2-C11-C12 -66°; C12 on C13 axial; N19 on C18 equatorial	1.64

## C[C@H](C#Cc1ccncn1)[C@H]1C[C@@H]2CNCC[C@@H]2N1

conformer	shape	ΔE (kcal/mol)
1	C1-C2-C11-C12 68°; C12 on C13 axial; N19 on C18 equatorial	0.00
2	C1-C2-C11-C12 -175°; C12 on C13 axial; N19 on C18 equatorial	0.69
3	C1-C2-C11-C12 68°; C12 on C13 axial; N19 on C18 equatorial	0.95
4	C1-C2-C11-C12 -59°; C12 on C13 axial; N19 on C18 equatorial	1.24
5	C1-C2-C11-C12 73°; C12 on C13 axial; N19 on C18 equatorial	1.48